# Computed reaction enthalpies from bond strengths (isolated molecules, 298.15 K, bond dissociation enthalpies in kcal/mol, ±0.6 kcal/mol)

COc1ccc(C=CC=N)cc1 + Cl (hydrogen chloride) -> COc1ccc(C=CC=N)cc1Cl + [H][H] (hydrogen); broken C-H in COc1ccc(C=CC=N)cc1 112.7, Cl-H in Cl (hydrogen chloride) 103.0; formed C-Cl in COc1ccc(C=CC=N)cc1Cl 94.9, H-H in [H][H] (hydrogen) 104.1; ΔH 215.7 - 199.0 = 16.7 kcal/mol

CS(=O)(=O)N=CC=Cc1cccs1 + S (hydrogen sulfide) -> Sc1cccs1 (2-mercaptothiophene) + C=CC=NS(C)(=O)=O; broken C-C in CS(=O)(=O)N=CC=Cc1cccs1 126.3, S-H in S (hydrogen sulfide) 90.9; formed C-S in Sc1cccs1 (2-mercaptothiophene) 91.9, C-H in C=CC=NS(C)(=O)=O 110.2; ΔH 217.2 - 202.1 = 15.1 kcal/mol